Calculated conformers of C#CC/C=C/CSC (gas phase, atoms numbered as in the SMILES, hydrogens last, ±0.4 kJ/mol):

| conformer | shape | ΔE (kJ/mol) |
| --- | --- | --- |
| 1 | C2-C3-C4-C5 -2°; C4-C5-C6-S7 -115°; C5-C6-S7-C8 64° | 0.0 |
| 2 | C2-C3-C4-C5 -122°; C4-C5-C6-S7 -112°; C5-C6-S7-C8 66° | 0.6 |
| 3 | C2-C3-C4-C5 -120°; C4-C5-C6-S7 115°; C5-C6-S7-C8 -66° | 2.0 |
| 4 | C2-C3-C4-C5 1°; C4-C5-C6-S7 -112°; C5-C6-S7-C8 -68° | 6.1 |
| 5 | C2-C3-C4-C5 0°; C4-C5-C6-S7 -113°; C5-C6-S7-C8 -171° | 6.2 |